# Tautomeric equilibria (computed, gas phase, 298.15 K, ±1.5 kJ/mol)

tautomer A: tautomer B, ΔH (A to B) (kJ/mol), ΔG (A to B) (kJ/mol), B at equilibrium (%)
- CCN(C)C(O)=CF: CCN(C)C(=O)CF, -97.2, -99.6, >99